Calculated isomers (isolated molecules, 298.15 K, ±0.9 kJ/mol):

**C11H20O2**

isomer	ΔH relative to the lowest isomer listed (kJ/mol)
C=C[C@H](OC/C=C/CO)C(C)(C)C	0.0
C=C[C@H](OC/C=C\CO)C(C)(C)C	5.5

**C9H15OP**

isomer	ΔH relative to the lowest isomer listed (kJ/mol)
C=C(C)[C@H](C=O)/C=C\P(C)C	0.0
C=C(C)[C@H](C=O)/C=C/P(C)C	1.0